# Calculated isomers (gas phase, 298.15 K)

## C10H10O2S (±2 kJ/mol)

{"isomer": "C=C(/C=C/c1cccs1)CC(=O)O", "enthalpy_above_the_lowest_of_these_kj_per_mol": 0}
{"isomer": "C#C[C@H](Cc1cccs1)OC(C)=O", "enthalpy_above_the_lowest_of_these_kj_per_mol": 122}
{"isomer": "C#CC[C@H](OC(C)=O)c1cccs1", "enthalpy_above_the_lowest_of_these_kj_per_mol": 113}
{"isomer": "C=C(C=O)CO/C=C\\c1cccs1", "enthalpy_above_the_lowest_of_these_kj_per_mol": 137}

## C9H13NS2 (±2 kJ/mol)

{"isomer": "CSc1nccc(S)c1C(C)C", "enthalpy_above_the_lowest_of_these_kj_per_mol": 18}
{"isomer": "CSCNc1cccc(SC)c1", "enthalpy_above_the_lowest_of_these_kj_per_mol": 43}
{"isomer": "CCCSSCc1ccncc1", "enthalpy_above_the_lowest_of_these_kj_per_mol": 7}
{"isomer": "NCSSCCc1ccccc1", "enthalpy_above_the_lowest_of_these_kj_per_mol": 0}
{"isomer": "CSCSCc1ccc(N)cc1", "enthalpy_above_the_lowest_of_these_kj_per_mol": 9}
{"isomer": "CSCN(C)/C=C/c1cccs1", "enthalpy_above_the_lowest_of_these_kj_per_mol": 112}

## C9H11NOS (±0.9 kJ/mol)

{"isomer": "C[S@](=O)C/N=C\\c1ccccc1", "enthalpy_above_the_lowest_of_these_kj_per_mol": 21}
{"isomer": "C[S@](=O)C/N=C/c1ccccc1", "enthalpy_above_the_lowest_of_these_kj_per_mol": 0}

## C5H10FNO (±1.5 kJ/mol)

{"isomer": "CN(C)[C@H]1O[C@@H]1CF", "enthalpy_above_the_lowest_of_these_kj_per_mol": 42}
{"isomer": "COC[C@H]1N[C@@H]1CF", "enthalpy_above_the_lowest_of_these_kj_per_mol": 47}
{"isomer": "OCC[C@H]1N[C@@H]1CF", "enthalpy_above_the_lowest_of_these_kj_per_mol": 0}

## C11H14N4O3S (±1.2 kJ/mol)

{"isomer": "N#CO[C@H](c1ccc(S(N)(=O)=O)nc1)[C@@H]1CCCN1", "enthalpy_above_the_lowest_of_these_kj_per_mol": 4}
{"isomer": "N#CO[C@H](c1ccc(S(N)(=O)=O)nc1)[C@H]1CCCN1", "enthalpy_above_the_lowest_of_these_kj_per_mol": 0}

## C9H15NO4S2 (±1.1 kJ/mol)

{"isomer": "CC(=O)N[C@]1(C(C)=O)CC[C@@H](S(C)(=O)=O)S1", "enthalpy_above_the_lowest_of_these_kj_per_mol": 0}
{"isomer": "CC(=O)N[C@]1(C(C)=O)CC[C@H](S(C)(=O)=O)S1", "enthalpy_above_the_lowest_of_these_kj_per_mol": 4}